Geometry (calculated, isolated molecules, Å, at the energy minimum)

30
C8H14N4O2S2
H -1.0764 -1.9456 1.6811
H -1.2855 -1.8915 -0.7391
O -3.1841 1.4481 1.0381
C -1.2912 0.5300 0.3982
H 0.7008 2.8797 1.1259
H -0.1155 1.8308 2.2859
N -0.4685 -0.4850 -4.2687
H 1.1440 0.9762 -0.5732
C 1.7325 1.0189 1.4899
N -0.6733 -2.5227 -3.2048
H -3.8145 1.2917 1.7445
H 1.3401 2.7146 2.7614
H 1.8593 0.3151 2.3149
C 0.8593 2.1781 1.9468
H -1.3259 1.2839 -0.3854
C -0.1483 -0.4495 0.4156
H -0.1622 -0.7408 2.5644
H 3.1476 2.4162 0.1899
N -0.6669 -1.2436 -5.2913
S 3.4434 1.5702 1.1851
N -2.2187 0.4564 1.2651
H 0.4741 -2.1128 -0.8312
O -0.2895 -0.5710 -1.9790
C -0.3273 -1.3729 -0.7884
H 1.9494 -0.4742 -0.0186
S -0.8527 -2.8139 -4.7919
C -0.1736 -1.3378 1.6557
H 0.6955 -1.9968 1.6577
C 1.2063 0.2751 0.2628
C -0.4782 -1.2269 -3.1114

Structure: C[C@H](S)C[C@@](C)(/C=N/O)COc1nnsn1

30
C8H14N4O2S2
N 0.8823 -2.2864 -5.0586
S 1.3001 -3.4580 -3.9614
C -0.4520 0.5146 -0.1857
C 0.5787 -0.5406 2.0111
H -1.4581 -0.4454 1.4351
H 0.1307 0.2041 3.9855
H 1.1111 -0.9363 -0.6154
H -2.3042 1.6383 -0.1391
H -2.4860 -0.0468 -0.6537
N 0.9103 -2.6097 -2.6326
O 0.0444 -0.4628 -2.3131
H -0.5887 4.0840 0.9024
C 0.0817 -0.7175 -0.9000
C -0.5722 0.1876 1.3172
N 0.4196 2.8886 -0.1028
S 2.1993 0.2668 1.8121
C 0.2436 -0.7553 3.4805
H -0.6942 -1.3045 3.5800
C 0.4724 -1.4529 -3.0765
H -0.5401 -1.5879 -0.6804
H -1.8100 1.1503 -1.7637
H -0.7785 1.1130 1.8539
H 1.3307 1.4896 -1.1276
N 0.4466 -1.2462 -4.4359
O -0.6738 3.1402 0.7521
H 0.7381 -1.5157 1.5449
H 1.8065 1.4904 2.1880
H 1.0315 -1.3126 3.9816
C -1.8545 0.8405 -0.7224
C 0.4848 1.6705 -0.4756

Structure: C[C@H](S)C[C@@](C)(/C=N\O)COc1nnsn1

19
C9H9N
C 1.2476 -0.1761 0.1192
H 1.7883 -0.8342 2.0355
C -1.1809 -0.1662 -0.4231
H -2.4902 -0.8175 1.0803
C 0.3026 1.5931 -1.3217
C -1.4661 -0.6161 0.7963
C 0.2043 0.1450 -0.9114
C 0.9836 -0.6263 1.3433
C 0.5782 2.0010 -2.5586
H 0.7506 1.2903 -3.3565
H -0.6045 -0.2333 2.7066
H 0.4017 -0.4562 -1.8058
H 0.1315 2.3179 -0.5328
C -0.4147 -0.8787 1.8422
H 2.2772 -0.0057 -0.1697
H 0.6374 3.0509 -2.8051
H -1.9881 0.0117 -1.1227
N -0.6261 -3.3411 2.7397
C -0.5324 -2.2584 2.3445

Structure: C=C[C@@H]1C=C[C@@H](C#N)C=C1

18
C4H12SSi
C 2.6149 -1.1438 -1.4003
H 0.3824 0.7270 -1.2426
H 0.3802 1.4948 1.2491
H -0.4961 1.8519 2.7303
H 2.3633 -1.5249 -2.3878
H 2.9255 -0.1033 -1.4731
H -2.5080 0.6995 -0.9073
H -2.2510 -1.6126 -0.3008
H -0.8124 -0.5566 2.0646
H -2.3386 0.2972 2.0459
C -1.3646 0.2360 1.5547
H 3.4312 -1.7327 -0.9882
S 1.2132 -1.3102 -0.2832
C -0.6160 1.5648 1.6865
C 0.0065 -0.2950 -1.1510
H -1.1480 2.3715 1.1812
H -0.1538 -0.6891 -2.1569
Si -1.6287 -0.2747 -0.2211

Structure: CC[SiH2]CSC

22
C10H4BrF3N2O2
N -0.5176 -0.0962 2.2314
C -0.4650 0.0532 -1.9208
F -3.6977 -1.0929 -1.8210
C 1.9341 0.0117 0.9437
C -0.4603 -0.0582 0.8760
C -1.6927 -0.0588 0.1543
O 3.4547 -0.6307 -0.6681
C -1.6908 -0.0026 -1.2212
H 0.5228 -0.0916 3.9847
O 4.1147 0.7278 0.8914
C 0.7615 -0.0145 0.1477
H 1.6549 0.0722 -1.8226
N 3.2712 0.0449 0.3334
C -2.9717 0.0070 -2.0248
H 2.7815 0.0480 2.8936
C 0.7342 0.0441 -1.2647
F -2.7145 0.0649 -3.3361
C 1.8786 0.0054 2.3050
Br -3.2832 -0.1306 1.1433
F -3.7351 1.0614 -1.7335
H -0.4848 0.1000 -2.9978
C 0.6050 -0.0645 2.9061

Structure: O=[N+]([O-])c1ccnc2c(Br)c(C(F)(F)F)ccc12

21
C6H12O2S
H 0.6281 -1.9432 -3.4640
C -2.1135 0.4528 2.2815
S 2.0949 -0.1132 -2.8952
C -0.6215 0.7082 2.4307
C 1.3444 -0.0672 -1.3109
H -2.6017 0.5395 3.2503
H -0.0704 1.3956 -1.8807
O -0.2810 1.0311 0.0911
H -2.2763 -0.5700 1.9205
H 2.1174 -2.5159 -2.6696
H 2.1659 -1.9705 -4.3530
H -2.2301 1.4490 0.6350
H 1.2488 0.4953 1.3627
C 0.1845 0.2928 1.2213
H 0.0583 -0.7754 1.0203
H -0.2433 0.1406 3.2839
C 0.3370 0.7854 -1.0869
C 1.7033 -1.8065 -3.3825
O -2.7542 1.3903 1.4380
H 1.7689 -0.6850 -0.5321
H -0.4596 1.7663 2.6398

Structure: CS/C=C/OCCCO